Conformers (computed, isolated molecules, atoms numbered as in the SMILES, hydrogens last, machine-learned potential, ±0.4 kJ/mol):

**OB(O)c1onc2c1CC2**

conformer  shape                                                   relative energy (kJ/mol)
1          H11-O1-B2-O3 180°; O1-B2-O3-H12 180°; O1-B2-C4-O5 179°  0.0
2          H11-O1-B2-O3 0°; O1-B2-O3-H12 0°; O1-B2-C4-O5 1°        13.3

16
OB(O)c1onc2c1CC2 conformer 1, 0.0 kJ/mol
O -1.8270 0.8211 2.3179
B -0.6365 1.3283 1.9084
O -0.1305 2.3703 2.6052
C 0.1259 0.7337 0.6757
O 1.3171 1.3535 0.3639
N 1.9321 0.7588 -0.7613
C 1.0878 -0.1814 -1.0666
C -0.0380 -0.2597 -0.2362
C -0.6101 -1.4415 -1.0154
C 0.6636 -1.3405 -1.9506
H -2.1323 0.0886 1.7834
H 0.7117 2.6669 2.2553
H -0.6788 -2.3703 -0.4550
H -1.5526 -1.2485 -1.5215
H 0.4480 -1.0731 -2.9814
H 1.3196 -2.2062 -1.9219

16
OB(O)c1onc2c1CC2 conformer 2, 13.3 kJ/mol
O 3.3362 -0.1467 -0.4286
B 2.0462 -0.2771 -0.8317
O 1.6335 -0.6879 -2.0652
C 0.9093 0.0622 0.1734
O 1.2583 0.4944 1.4307
N 0.1154 0.7595 2.2152
C -0.8558 0.4749 1.3971
C -0.4485 0.0425 0.1310
C -1.8831 -0.1267 -0.3507
C -2.3389 0.3634 1.0852
H 3.9968 -0.3715 -1.0842
H 2.3344 -0.8981 -2.6827
H -2.1703 -1.1475 -0.5888
H -2.1744 0.5327 -1.1642
H -2.8765 -0.3786 1.6695
H -2.8826 1.3043 1.0939

**CC(C)C(=O)OO**

conformer  shape                                                                                 relative energy (kJ/mol)
1          C1-C2-C4-O5 58°; C2-C4-O6-O7 -179°; C4-O6-O7-H15 0°; hydrogen bond O7-H···O5 1.84 Å   0.0
2          C1-C2-C4-O5 -161°; C2-C4-O6-O7 178°; C4-O6-O7-H15 0°; hydrogen bond O7-H···O5 1.82 Å  4.2
3          C1-C2-C4-O5 20°; C2-C4-O6-O7 4°; C4-O6-O7-H15 133°                                    29.7
4          C1-C2-C4-O5 -23°; C2-C4-O6-O7 -3°; C4-O6-O7-H15 153°                                  30.5

15
CC(C)C(=O)OO conformer 1, 0.0 kJ/mol
C -0.3694 1.1650 -1.1586
C -0.4182 0.3675 0.1413
C 0.4107 1.0344 1.2369
C 0.1301 -1.0101 -0.1058
O 1.2284 -1.2843 -0.5266
O -0.7683 -1.9593 0.2157
O -0.2199 -3.2696 -0.0115
H -0.9706 0.6983 -1.9370
H 0.6574 1.2377 -1.5131
H -0.7506 2.1702 -0.9865
H -1.4501 0.2574 0.4737
H 1.4475 1.1247 0.9170
H 0.3834 0.4622 2.1628
H 0.0206 2.0307 1.4369
H 0.6689 -3.0252 -0.3452

15
CC(C)C(=O)OO conformer 2, 4.2 kJ/mol
C -0.4372 0.8362 -1.3337
C -0.3147 0.5551 0.1577
C 0.9902 1.1117 0.7319
C -0.3928 -0.9061 0.5133
O -0.6490 -1.3572 1.6048
O -0.0968 -1.7035 -0.5299
O -0.1278 -3.0837 -0.1292
H -1.3486 0.4140 -1.7511
H 0.4091 0.4230 -1.8793
H -0.4529 1.9129 -1.4936
H -1.1497 1.0109 0.6913
H 1.8480 0.6507 0.2426
H 1.0575 0.9284 1.8019
H 1.0351 2.1852 0.5579
H -0.3705 -2.9776 0.8154

15
CC(C)C(=O)OO conformer 3, 29.7 kJ/mol
C 1.7218 0.3880 -0.0384
C 0.2870 -0.1029 -0.1521
C -0.5601 0.8361 -1.0171
C -0.3284 -0.1786 1.2211
O 0.0558 0.3908 2.2007
O -1.4786 -0.9168 1.3944
O -1.8783 -1.6051 0.1776
H 2.3219 -0.2744 0.5819
H 2.1686 0.4352 -1.0304
H 1.7539 1.3809 0.4051
H 0.2625 -1.0979 -0.5921
H -0.1315 0.8974 -2.0159
H -1.5859 0.4868 -1.1024
H -0.5646 1.8373 -0.5866
H -2.0441 -2.4767 0.5545

15
CC(C)C(=O)OO conformer 4, 30.5 kJ/mol
C -0.4877 -1.7048 0.2389
C 0.1487 -0.3450 -0.0071
C -0.3344 0.2615 -1.3278
C -0.2208 0.5900 1.1157
O -1.1752 0.4898 1.8310
O 0.5701 1.6872 1.3541
O 1.7244 1.7201 0.4640
H -0.2249 -2.3799 -0.5743
H -0.1463 -2.1414 1.1753
H -1.5710 -1.6182 0.2847
H 1.2323 -0.4390 -0.0386
H -0.0741 -0.4026 -2.1502
H -1.4180 0.3756 -1.3127
H 0.1191 1.2321 -1.5125
H 1.8576 2.6748 0.4595

**O=C(O)[C@@H](CBr)C1CC1**

conformer  shape                                                                     relative energy (kJ/mol)
1          O1-C2-O3-H10 0°; O1-C2-C4-C5 -41°; C2-C4-C5-Br6 -67°; C2-C4-C7-C8 153°    0.0
2          O1-C2-O3-H10 1°; O1-C2-C4-C5 -41°; C2-C4-C5-Br6 -66°; C2-C4-C7-C8 -46°    4.0
3          O1-C2-O3-H10 2°; O1-C2-C4-C5 -126°; C2-C4-C5-Br6 60°; C2-C4-C7-C8 157°    4.2
4          O1-C2-O3-H10 -1°; O1-C2-C4-C5 -34°; C2-C4-C5-Br6 -174°; C2-C4-C7-C8 145°  4.8
5          O1-C2-O3-H10 -1°; O1-C2-C4-C5 48°; C2-C4-C5-Br6 67°; C2-C4-C7-C8 155°     6.0

18
O=C(O)[C@@H](CBr)C1CC1 conformer 1, 0.0 kJ/mol
O 0.2015 -0.7587 2.4835
C 0.8053 -0.4694 1.4844
O 2.0514 0.0378 1.4992
C 0.2462 -0.5673 0.0836
C -0.5577 -1.8394 -0.0788
Br 0.5856 -3.4097 0.0217
C -0.6368 0.6385 -0.1599
C -0.8213 1.1237 -1.5685
C -0.0039 1.9279 -0.5955
H 2.3079 0.1018 2.4285
H 1.0735 -0.5522 -0.6261
H -1.0378 -1.8738 -1.0506
H -1.2888 -1.9464 0.7160
H -1.4882 0.7118 0.5038
H -0.2915 0.5952 -2.3481
H -1.7913 1.5010 -1.8518
H 1.0685 1.9312 -0.7220
H -0.4226 2.8480 -0.2194

18
O=C(O)[C@@H](CBr)C1CC1 conformer 2, 4.0 kJ/mol
O -0.2292 0.2978 2.0903
C -0.2110 -0.6214 1.3136
O 0.2549 -1.8408 1.6372
C -0.6602 -0.5455 -0.1271
C -1.9277 0.2791 -0.2303
Br -3.4229 -0.5999 0.6494
C 0.4104 0.0884 -1.0020
C 1.1286 1.3399 -0.5799
C 1.8701 0.0335 -0.6558
H 0.5252 -1.7914 2.5637
H -0.8460 -1.5615 -0.4736
H -1.8078 1.2401 0.2578
H -2.2232 0.4111 -1.2658
H 0.1764 0.0119 -2.0555
H 1.3264 2.0818 -1.3378
H 0.9148 1.7264 0.4053
H 2.1529 -0.4356 0.2752
H 2.5682 -0.1138 -1.4646

18
O=C(O)[C@@H](CBr)C1CC1 conformer 3, 4.2 kJ/mol
O -0.8250 1.0832 2.0494
C -0.0764 1.3624 1.1548
O 0.5594 2.5522 1.0747
C 0.2760 0.4723 -0.0189
C 1.7839 0.3083 -0.1473
Br 2.5616 -0.5022 1.4418
C -0.4595 -0.8356 0.0432
C -0.6483 -1.6040 -1.2330
C -1.8230 -0.9381 -0.5664
H 0.3021 3.0496 1.8613
H -0.0382 1.0142 -0.9192
H 2.0223 -0.3591 -0.9684
H 2.2874 1.2602 -0.2673
H -0.2871 -1.4088 0.9423
H -0.2763 -1.1594 -2.1456
H -0.5801 -2.6798 -1.1940
H -2.5502 -1.5615 -0.0713
H -2.2285 -0.0538 -1.0360

18
O=C(O)[C@@H](CBr)C1CC1 conformer 4, 4.8 kJ/mol
O -1.5725 -0.4152 2.1075
C -0.4574 -0.2270 1.6946
O 0.4958 0.3879 2.4207
C 0.0338 -0.6078 0.3153
C -0.6791 -1.8849 -0.0962
Br -0.0029 -2.5758 -1.7795
C -0.2421 0.5510 -0.6188
C 0.7205 0.8656 -1.7256
C 0.6151 1.7838 -0.5426
H 0.0828 0.6329 3.2589
H 1.1103 -0.7755 0.3692
H -1.7411 -1.7144 -0.2337
H -0.5339 -2.6781 0.6292
H -1.2938 0.7043 -0.8251
H 1.5994 0.2441 -1.8029
H 0.3106 1.1917 -2.6686
H 1.4223 1.7783 0.1748
H 0.1321 2.7390 -0.6772

**O=C(NCS)NCCc1ccccc1**

conformer  shape                                                                                      relative energy (kJ/mol)
1          O1-C2-N3-C4 -17°; C2-N3-C4-S5 -76°; N3-C4-S5-H18 65°; O1-C2-N6-C7 14°; C2-N6-C7-C8 99°     0.0
2          O1-C2-N3-C4 -12°; C2-N3-C4-S5 -72°; N3-C4-S5-H18 70°; O1-C2-N6-C7 -6°; C2-N6-C7-C8 81°     1.7
3          O1-C2-N3-C4 159°; C2-N3-C4-S5 78°; N3-C4-S5-H18 50°; O1-C2-N6-C7 12°; C2-N6-C7-C8 67°      4.0
4          O1-C2-N3-C4 -170°; C2-N3-C4-S5 79°; N3-C4-S5-H18 -60°; O1-C2-N6-C7 10°; C2-N6-C7-C8 68°    4.3
5          O1-C2-N3-C4 -12°; C2-N3-C4-S5 175°; N3-C4-S5-H18 -67°; O1-C2-N6-C7 -14°; C2-N6-C7-C8 -75°  5.5

**O=[N+]([O-])/C(=C/[C@@H]1CCCO1)c1nnc[nH]1**

conformer  shape                                                                                     relative energy (kJ/mol)
1          O1-N2-C4-C5 163°; C4-C5-C6-C7 -94°; N2-C4-C11-N12 -158°; hydrogen bond N15-H···O1 2.08 Å  0.0
2          O1-N2-C4-C5 -17°; C4-C5-C6-C7 -93°; N2-C4-C11-N12 -159°; hydrogen bond N15-H···O3 2.08 Å  1.1
3          O1-N2-C4-C5 21°; C4-C5-C6-C7 90°; N2-C4-C11-N12 131°                                      10.6

**O=[N+]([O-])/C(=C\[C@@H]1CCCO1)c1nnc[nH]1**

conformer  shape                                                                                     relative energy (kJ/mol)
1          O1-N2-C4-C5 27°; C4-C5-C6-C7 -95°; N2-C4-C11-N12 161°; hydrogen bond N15-H···O3 2.10 Å    0.0
2          O1-N2-C4-C5 -153°; C4-C5-C6-C7 -93°; N2-C4-C11-N12 161°; hydrogen bond N15-H···O1 2.10 Å  0.1
3          O1-N2-C4-C5 25°; C4-C5-C6-C7 -88°; N2-C4-C11-N12 162°; hydrogen bond N15-H···O3 2.10 Å    1.1
4          O1-N2-C4-C5 23°; C4-C5-C6-C7 -87°; N2-C4-C11-N12 163°; hydrogen bond N15-H···O3 2.09 Å    1.9
5          O1-N2-C4-C5 -56°; C4-C5-C6-C7 91°; N2-C4-C11-N12 -156°; hydrogen bond N15-H···O3 2.19 Å   7.1